Conformers, computed (isolated molecules, atoms numbered as in the SMILES, hydrogens last, machine-learned potential, ±0.4 kJ/mol):

**CO/C=C/OC[Si](C)(C)C**

conformer	shape	relative energy (kJ/mol)
1	C1-O2-C3-C4 0°; C3-C4-O5-C6 0°; C4-O5-C6-Si7 -180°; O5-C6-Si7-C8 -180°	0.00
2	C1-O2-C3-C4 2°; C3-C4-O5-C6 135°; C4-O5-C6-Si7 180°; O5-C6-Si7-C8 -60°	3.60
3	C1-O2-C3-C4 -135°; C3-C4-O5-C6 -3°; C4-O5-C6-Si7 -180°; O5-C6-Si7-C8 59°	3.83
4	C1-O2-C3-C4 1°; C3-C4-O5-C6 136°; C4-O5-C6-Si7 -72°; O5-C6-Si7-C8 76°	8.18
5	C1-O2-C3-C4 1°; C3-C4-O5-C6 0°; C4-O5-C6-Si7 -89°; O5-C6-Si7-C8 -55°	9.72

**CO/C=C\OC[Si](C)(C)C**

conformer	shape	relative energy (kJ/mol)
1	C1-O2-C3-C4 16°; C3-C4-O5-C6 -152°; C4-O5-C6-Si7 178°; O5-C6-Si7-C8 -61°	0.00
2	C1-O2-C3-C4 -168°; C3-C4-O5-C6 -166°; C4-O5-C6-Si7 -178°; O5-C6-Si7-C8 -58°	1.63
3	C1-O2-C3-C4 -154°; C3-C4-O5-C6 4°; C4-O5-C6-Si7 -179°; O5-C6-Si7-C8 -62°	3.80
4	C1-O2-C3-C4 157°; C3-C4-O5-C6 1°; C4-O5-C6-Si7 -95°; O5-C6-Si7-C8 60°	5.40
5	C1-O2-C3-C4 -4°; C3-C4-O5-C6 158°; C4-O5-C6-Si7 -83°; O5-C6-Si7-C8 64°	5.78

**CO/C=C/OCc1ccc([N+](=O)[O-])cc1**

conformer	shape	relative energy (kJ/mol)
1	C1-O2-C3-C4 0°; C3-C4-O5-C6 5°; C4-O5-C6-C7 -75°; O5-C6-C7-C8 -24°; C9-C10-N11-O12 -1°	0.00
2	C1-O2-C3-C4 2°; C3-C4-O5-C6 133°; C4-O5-C6-C7 70°; O5-C6-C7-C8 -148°; C9-C10-N11-O12 -2°	1.01
3	C1-O2-C3-C4 2°; C3-C4-O5-C6 130°; C4-O5-C6-C7 173°; O5-C6-C7-C8 -11°; C9-C10-N11-O12 3°	1.77
4	C1-O2-C3-C4 135°; C3-C4-O5-C6 -2°; C4-O5-C6-C7 73°; O5-C6-C7-C8 28°; C9-C10-N11-O12 -179°	2.93

**CO/C=C\OCc1ccc([N+](=O)[O-])cc1**

conformer	shape	relative energy (kJ/mol)
1	C1-O2-C3-C4 136°; C3-C4-O5-C6 -5°; C4-O5-C6-C7 -69°; O5-C6-C7-C8 -23°; C9-C10-N11-O12 -2°	0.00
2	C1-O2-C3-C4 143°; C3-C4-O5-C6 -12°; C4-O5-C6-C7 -66°; O5-C6-C7-C8 -31°; C9-C10-N11-O12 -2°	0.50
3	C1-O2-C3-C4 -176°; C3-C4-O5-C6 138°; C4-O5-C6-C7 -73°; O5-C6-C7-C8 162°; C9-C10-N11-O12 -179°	3.59
4	C1-O2-C3-C4 -166°; C3-C4-O5-C6 136°; C4-O5-C6-C7 -73°; O5-C6-C7-C8 -22°; C9-C10-N11-O12 180°	3.62
5	C1-O2-C3-C4 171°; C3-C4-O5-C6 139°; C4-O5-C6-C7 -73°; O5-C6-C7-C8 162°; C9-C10-N11-O12 1°	3.65